Conformers, calculated (gas phase, atoms numbered as in the SMILES, hydrogens last, ±0.4 kJ/mol)

C=CO/N=C/c1nc(C(=O)OC)c[nH]1

conformer	shape	energy above the lowest (kJ/mol)
1	C1-C2-O3-N4 180°; C2-O3-N4-C5 -180°; N4-C5-C6-N7 180°; N7-C8-C9-O10 180°; C8-C9-O11-C12 180°	0.0
2	C1-C2-O3-N4 0°; C2-O3-N4-C5 180°; N4-C5-C6-N7 180°; N7-C8-C9-O10 180°; C8-C9-O11-C12 180°	1.2
3	C1-C2-O3-N4 -180°; C2-O3-N4-C5 -180°; N4-C5-C6-N7 180°; N7-C8-C9-O10 0°; C8-C9-O11-C12 180°	3.1
4	C1-C2-O3-N4 0°; C2-O3-N4-C5 180°; N4-C5-C6-N7 -180°; N7-C8-C9-O10 0°; C8-C9-O11-C12 180°	4.2

C=CO/N=C\c1nc(C(=O)OC)c[nH]1

conformer	shape	energy above the lowest (kJ/mol)
1	C1-C2-O3-N4 180°; C2-O3-N4-C5 180°; N4-C5-C6-N7 -180°; N7-C8-C9-O10 180°; C8-C9-O11-C12 -180°	0.0
2	C1-C2-O3-N4 0°; C2-O3-N4-C5 -180°; N4-C5-C6-N7 180°; N7-C8-C9-O10 180°; C8-C9-O11-C12 -180°	3.0
3	C1-C2-O3-N4 -180°; C2-O3-N4-C5 179°; N4-C5-C6-N7 -179°; N7-C8-C9-O10 0°; C8-C9-O11-C12 -180°	3.2
4	C1-C2-O3-N4 0°; C2-O3-N4-C5 -180°; N4-C5-C6-N7 -180°; N7-C8-C9-O10 0°; C8-C9-O11-C12 180°	6.2

C=CONC#Cc1ncon1

conformer	shape	energy above the lowest (kJ/mol)
1	C1-C2-O3-N4 -2°; C2-O3-N4-C5 101°	0.0
2	C1-C2-O3-N4 -2°; C2-O3-N4-C5 100°	0.1
3	C1-C2-O3-N4 168°; C2-O3-N4-C5 -108°	4.0
4	C1-C2-O3-N4 2°; C2-O3-N4-C5 -74°	4.1
5	C1-C2-O3-N4 169°; C2-O3-N4-C5 119°	4.5

16
C=CONC#Cc1ncon1 conformer 1, 0.0 kJ/mol
C -0.132 -0.807 3.117
C -0.873 0.283 2.963
O -0.599 1.387 2.192
N 0.671 1.271 1.544
C 0.525 0.898 0.252
C 0.440 0.481 -0.877
C 0.332 -0.001 -2.205
N -0.623 -0.919 -2.600
C -0.334 -1.059 -3.849
O 0.697 -0.330 -4.270
N 1.145 0.388 -3.157
H 0.816 -0.938 2.625
H -0.507 -1.585 3.761
H -1.832 0.433 3.435
H 1.095 2.183 1.644
H -0.821 -1.686 -4.576

16
C=CONC#Cc1ncon1 conformer 2, 0.1 kJ/mol
C -2.787 0.082 1.752
C -1.884 -0.554 2.488
O -0.924 -1.440 2.063
N -1.008 -1.668 0.654
C -0.085 -0.935 -0.012
C 0.661 -0.224 -0.637
C 1.569 0.576 -1.376
N 2.261 0.109 -2.479
C 2.948 1.151 -2.802
O 2.759 2.211 -2.019
N 1.821 1.821 -1.057
H -3.464 0.754 2.253
H -2.864 -0.049 0.686
H -1.778 -0.430 3.555
H -0.870 -2.664 0.547
H 3.645 1.260 -3.615

16
C=CONC#Cc1ncon1 conformer 3, 4.0 kJ/mol
C 2.184 3.307 -0.466
C 1.676 2.540 0.489
O 0.315 2.343 0.571
N 0.034 1.279 1.483
C -0.393 0.176 0.824
C -0.694 -0.848 0.263
C -1.078 -2.061 -0.364
N -1.986 -2.941 0.196
C -2.018 -3.868 -0.700
O -1.232 -3.656 -1.754
N -0.594 -2.434 -1.523
H 3.246 3.484 -0.482
H 1.559 3.765 -1.217
H 2.245 2.044 1.260
H -0.666 1.644 2.115
H -2.597 -4.775 -0.694

16
C=CONC#Cc1ncon1 conformer 4, 4.1 kJ/mol
C 1.247 -2.300 1.123
C -0.007 -2.687 1.331
O -1.076 -2.585 0.477
N -0.759 -2.034 -0.788
C -0.537 -0.702 -0.751
C -0.417 0.498 -0.771
C -0.269 1.907 -0.779
N -0.978 2.745 0.061
C -0.534 3.899 -0.303
O 0.372 3.868 -1.278
N 0.554 2.519 -1.596
H 1.966 -2.474 1.906
H 1.581 -1.795 0.231
H -0.342 -3.159 2.242
H 0.006 -2.566 -1.188
H -0.807 4.866 0.083

C=CON[C@]1(CC)CCC[C@@H](CSc2cnncn2)N1

conformer	shape	energy above the lowest (kJ/mol)
1	C1-C2-O3-N4 -177°; C2-O3-N4-C5 -131°; O3-N4-C5-C6 -52°; N4-C5-C6-C7 -174°; C10-C11-C12-S13 -151°; hydrogen bond N20-H···N19 2.13 Å	0.0
2	C1-C2-O3-N4 175°; C2-O3-N4-C5 -119°; O3-N4-C5-C6 175°; N4-C5-C6-C7 -67°; C10-C11-C12-S13 -168°; N4 on C5 axial; C6 on C5 equatorial; C12 on C11 equatorial	1.5
3	C1-C2-O3-N4 -180°; C2-O3-N4-C5 118°; O3-N4-C5-C6 -178°; N4-C5-C6-C7 -62°; C10-C11-C12-S13 -169°; N4 on C5 axial; C6 on C5 equatorial; C12 on C11 equatorial	7.6
4	C1-C2-O3-N4 161°; C2-O3-N4-C5 142°; O3-N4-C5-C6 174°; N4-C5-C6-C7 68°; C10-C11-C12-S13 -62°	8.9
5	C1-C2-O3-N4 1°; C2-O3-N4-C5 130°; O3-N4-C5-C6 63°; N4-C5-C6-C7 -176°; C10-C11-C12-S13 -62°	12.0